Conformers of C(=N\c1ncc2ncncc2n1)/c1ncccn1 (calculated, isolated molecules, atoms numbered as in the SMILES, hydrogens last, ±0.4 kJ/mol)

conformer: shape, ΔE (kJ/mol)
1: C1-N2-C3-N4 137°; N2-C1-C13-N14 0°, 0.00
2: C1-N2-C3-N4 34°; N2-C1-C13-N14 -179°, 1.46